Calculated bond lengths and angles (isolated molecules, atoms numbered as in the SMILES, hydrogens last):

CC(C)(C)C[C@@H](C#N)c1ccccc1:

| bond | length (Å) |
| --- | --- |
| C1-C2 | 1.528 |
| C2-C3 | 1.528 |
| C2-C4 | 1.527 |
| C2-C5 | 1.536 |
| C5-C6 | 1.545 |
| C6-C7 | 1.466 |
| C7#N8 | 1.156 |
| C6-C9 | 1.517 |
| C9:C10 | 1.392 |
| C10:C11 | 1.392 |
| C11:C12 | 1.389 |
| C12:C13 | 1.391 |
| C13:C14 | 1.389 |
| C14:C9 | 1.394 |

| angle | value (degrees) |
| --- | --- |
| C1-C2-C3 | 108.7 |
| C1-C2-C4 | 109.0 |
| C1-C2-C5 | 107.0 |
| C3-C2-C4 | 109.6 |
| C3-C2-C5 | 110.2 |
| C4-C2-C5 | 112.3 |
| C2-C5-C6 | 117.0 |
| C5-C6-C7 | 111.2 |
| C5-C6-C9 | 110.5 |
| C7-C6-C9 | 110.6 |
| C6-C7-N8 | 178.1 |
| C6-C9-C10 | 122.1 |
| C6-C9-C14 | 118.5 |
| C10-C9-C14 | 119.3 |

CC(=O)OC(=O)C[N+](=O)[O-]:

| bond | length (Å) |
| --- | --- |
| C1-C2 | 1.489 |
| C2=O3 | 1.195 |
| C2-O4 | 1.385 |
| O4-C5 | 1.376 |
| C5=O6 | 1.188 |
| C5-C7 | 1.518 |
| C7-N8 | 1.495 |
| N8=O9 | 1.218 |
| N8-O10 | 1.222 |

| angle | value (degrees) |
| --- | --- |
| C1-C2-O3 | 127.9 |
| C1-C2-O4 | 110.3 |
| O3-C2-O4 | 121.7 |
| C2-O4-C5 | 117.7 |
| O4-C5-O6 | 121.3 |
| O4-C5-C7 | 115.8 |
| O6-C5-C7 | 122.8 |
| C5-C7-N8 | 110.9 |
| C7-N8-O9 | 117.1 |
| C7-N8-O10 | 117.2 |
| O9-N8-O10 | 125.8 |

O=C1N[C@@H](Br)[C@@H]1Br:

| bond | length (Å) |
| --- | --- |
| O1=C2 | 1.193 |
| C2-N3 | 1.379 |
| N3-C4 | 1.434 |
| C4-Br5 | 1.951 |
| C4-C6 | 1.542 |
| C6-Br7 | 1.916 |
| C6-C2 | 1.543 |

| angle | value (degrees) |
| --- | --- |
| O1-C2-N3 | 133.6 |
| O1-C2-C6 | 136.3 |
| N3-C2-C6 | 90.2 |
| C2-N3-C4 | 96.2 |
| N3-C4-Br5 | 114.6 |
| N3-C4-C6 | 88.2 |
| Br5-C4-C6 | 114.0 |
| C4-C6-Br7 | 115.2 |
| C4-C6-C2 | 85.5 |
| Br7-C6-C2 | 114.2 |

O=C1N[C@@H](Br)[C@H]1Br:

| bond | length (Å) |
| --- | --- |
| O1=C2 | 1.193 |
| C2-N3 | 1.378 |
| N3-C4 | 1.434 |
| C4-Br5 | 1.939 |
| C4-C6 | 1.557 |
| C6-Br7 | 1.904 |
| C6-C2 | 1.542 |

| angle | value (degrees) |
| --- | --- |
| O1-C2-N3 | 133.5 |
| O1-C2-C6 | 136.3 |
| N3-C2-C6 | 90.2 |
| C2-N3-C4 | 96.6 |
| N3-C4-Br5 | 114.5 |
| N3-C4-C6 | 87.5 |
| Br5-C4-C6 | 117.7 |
| C4-C6-Br7 | 120.4 |
| C4-C6-C2 | 85.3 |
| Br7-C6-C2 | 116.1 |

OB(O)CCO[C@@H]1CNCS1:

| bond | length (Å) |
| --- | --- |
| O1-B2 | 1.362 |
| B2-O3 | 1.363 |
| B2-C4 | 1.582 |
| C4-C5 | 1.516 |
| C5-O6 | 1.431 |
| O6-C7 | 1.410 |
| C7-C8 | 1.528 |
| C8-N9 | 1.453 |
| N9-C10 | 1.438 |
| C10-S11 | 1.862 |
| S11-C7 | 1.820 |

| angle | value (degrees) |
| --- | --- |
| O1-B2-O3 | 119.0 |
| O1-B2-C4 | 122.4 |
| O3-B2-C4 | 118.6 |
| B2-C4-C5 | 114.5 |
| C4-C5-O6 | 108.5 |
| C5-O6-C7 | 113.2 |
| O6-C7-C8 | 107.7 |
| O6-C7-S11 | 113.1 |
| C8-C7-S11 | 104.7 |
| C7-C8-N9 | 108.6 |
| C8-N9-C10 | 107.0 |
| N9-C10-S11 | 108.3 |
| C10-S11-C7 | 91.4 |

N#C[C@@H]1S[C@@H](B(O)O)CCN1CN:

| bond | length (Å) |
| --- | --- |
| N1#C2 | 1.157 |
| C2-C3 | 1.469 |
| C3-S4 | 1.845 |
| S4-C5 | 1.819 |
| C5-B6 | 1.585 |
| B6-O7 | 1.362 |
| B6-O8 | 1.357 |
| C5-C9 | 1.527 |
| C9-C10 | 1.528 |
| C10-N11 | 1.465 |
| N11-C12 | 1.470 |
| C12-N13 | 1.437 |
| N11-C3 | 1.437 |

| angle | value (degrees) |
| --- | --- |
| N1-C2-C3 | 177.9 |
| C2-C3-S4 | 108.6 |
| C2-C3-N11 | 110.3 |
| S4-C3-N11 | 114.9 |
| C3-S4-C5 | 96.2 |
| S4-C5-B6 | 108.3 |
| S4-C5-C9 | 110.6 |
| B6-C5-C9 | 115.3 |
| C5-B6-O7 | 122.9 |
| C5-B6-O8 | 118.2 |
| O7-B6-O8 | 119.0 |
| C5-C9-C10 | 112.2 |
| C9-C10-N11 | 115.5 |
| C10-N11-C12 | 114.4 |